## Enthalpies of isomers, computed (gas phase, 298.15 K, from a machine-learned potential, ±1.9 kJ/mol)

### C9H13FN4OS

isomer                                  ΔH relative to the lowest isomer listed (kJ/mol)
O=C[C@@H]1[C@@H](F)NCN[C@@H]1CCc1ncns1  0.0
O=C[C@@H]1[C@H](F)NCN[C@H]1CCc1ncns1    10.8
O=C[C@H]1[C@H](CCc2ncns2)NCN[C@@H]1F    13.8
O=C[C@@H]1[C@H](CCc2ncns2)NCN[C@@H]1F   18.2

### C6H8O2S2

isomer                 ΔH relative to the lowest isomer listed (kJ/mol)
CS(=O)(=O)Cc1cccs1     0.0
Cc1ccc(S(C)(=O)=O)s1   5.4
OCSSCc1ccco1           26.8
C#CCSSCCC(=O)O         66.3
C#CCCSSCC(=O)O         70.0
COc1ccc([S@@](C)=O)s1  125.1

### C5H7N3O3

isomer                            ΔH relative to the lowest isomer listed (kJ/mol)
O=[N+]([O-])c1c[nH]c(CCO)n1       0.0
CC(=O)C[C@@](N)(C#N)[N+](=O)[O-]  27.3